Calculated forces (±0.009 eV/Å), one bond to hydrogen stretched or pressed. Atoms in the order of the SMILES, hydrogens last

molecule,bond,relaxed length (Å),length (Å),"force on H, away from its neighbour (eV/Å)",energy above the relaxed shape (eV)
C=CC1=C[C@@H]([SiH3])C1,C1–H9,1.082,0.996,3.891,0.155
N#CC/C=C/C=C\C=C\C(=O)O,C8–H19,1.082,0.995,3.912,0.157
O=C(CC1CC1)SC[SiH3],C6–H15,1.080,1.188,-2.759,0.165
C=C(CO/C=C/C(F)F)N(C)C,C12–H23,1.085,0.955,6.529,0.374
O=CN(CCCO)Cc1ccco1,C10–H24,1.075,0.988,4.084,0.164
CS(=O)(=O)CC[C@@H](Cl)C1CCC1,C9–H21,1.092,1.202,-2.569,0.156
Cc1ccc(/C(O)=C\C(=O)CC(N)=O)cc1,C1–H18,1.089,1.415,-4.463,0.987